**Computed reaction enthalpies from bond strengths (gas phase, 298.15 K, bond dissociation enthalpies in kcal/mol, ±0.5 kcal/mol)**

ONc1ccncc1 + hydrogen chloride, Cl -> Clc1ccncc1 + hydroxylamine, NO: ΔH 7.6 kcal/mol
  broken: C-N in ONc1ccncc1 85.4, Cl-H in hydrogen chloride, Cl 103.0
  formed: C-Cl in Clc1ccncc1 96.0, N-H in hydroxylamine, NO 84.8